Conformers, computed (isolated molecules, atoms numbered as in the SMILES, hydrogens last, ±0.4 kJ/mol)

C[S@@](=O)C1=C[C@H]1[N+](=O)[O-]

| conformer | shape | relative energy (kJ/mol) |
| --- | --- | --- |
| 1 | C1-S2-C4-C5 -123°; C5-C6-N7-O8 -146° | 0.0 |
| 2 | C1-S2-C4-C5 31°; C5-C6-N7-O8 32° | 10.1 |
| 3 | C1-S2-C4-C5 96°; C5-C6-N7-O8 28° | 12.9 |
| 4 | C1-S2-C4-C5 100°; C5-C6-N7-O8 -153° | 13.0 |

CC(=O)OCO[SiH2]C1CC1

| conformer | shape | relative energy (kJ/mol) |
| --- | --- | --- |
| 1 | C1-C2-O4-C5 -173°; C2-O4-C5-O6 82°; O4-C5-O6-Si7 57°; C5-O6-Si7-C8 -75°; O6-Si7-C8-C9 -140° | 0.0 |
| 2 | C1-C2-O4-C5 179°; C2-O4-C5-O6 -174°; O4-C5-O6-Si7 62°; C5-O6-Si7-C8 39°; O6-Si7-C8-C9 -153° | 1.8 |
| 3 | C1-C2-O4-C5 -179°; C2-O4-C5-O6 178°; O4-C5-O6-Si7 -62°; C5-O6-Si7-C8 -41°; O6-Si7-C8-C9 84° | 1.8 |
| 4 | C1-C2-O4-C5 180°; C2-O4-C5-O6 -179°; O4-C5-O6-Si7 71°; C5-O6-Si7-C8 -80°; O6-Si7-C8-C9 88° | 3.7 |
| 5 | C1-C2-O4-C5 180°; C2-O4-C5-O6 178°; O4-C5-O6-Si7 -75°; C5-O6-Si7-C8 113°; O6-Si7-C8-C9 -41° | 4.8 |